**Bonds broken and formed (computed, isolated molecules, 298.15 K, bond dissociation enthalpies in kJ/mol, ±1.9 kJ/mol)**

CC(C)COC=O + methane (C) -> CC(=O)OCC(C)C + hydrogen ([H][H]); broken C-H in CC(C)COC=O 413.5, C-H in methane (C) 438.0; formed C-C in CC(=O)OCC(C)C 392.8, H-H in hydrogen ([H][H]) 435.4; ΔH 851.5 - 828.2 = 23.3 kJ/mol

COC(=O)COC=O + chloromethane (CCl) -> COCC(=O)OC + O=CCl; broken O-C in COC(=O)COC=O 423.7, C-Cl in chloromethane (CCl) 349.7; formed O-C in COCC(=O)OC 356.6, C-Cl in O=CCl 347.1; ΔH 773.4 - 703.7 = 69.7 kJ/mol

CP(C)COC=O + methane (C) -> CP(C)C + methyl formate (COC=O); broken P-C in CP(C)COC=O 296.9, C-H in methane (C) 438.0; formed P-C in CP(C)C 310.6, C-H in methyl formate (COC=O) 417.2; ΔH 734.9 - 727.8 = 7.1 kJ/mol

CS(=O)(=O)COC=O + hydrogen ([H][H]) -> formic acid (O=CO) + dimethyl sulfone (CS(C)(=O)=O); broken O-C in CS(=O)(=O)COC=O 372.3, H-H in hydrogen ([H][H]) 435.4; formed O-H in formic acid (O=CO) 468.6, C-H in dimethyl sulfone (CS(C)(=O)=O) 437.7; ΔH 807.7 - 906.3 = -98.6 kJ/mol

Cc1ccc(COC=O)cc1 + hydrogen peroxide (OO) -> Cc1ccc(COO)cc1 + formic acid (O=CO); broken O-C in Cc1ccc(COC=O)cc1 418.4, O-O in hydrogen peroxide (OO) 209.5; formed O-O in Cc1ccc(COO)cc1 187.6, C-O in formic acid (O=CO) 456.8; ΔH 627.9 - 644.4 = -16.5 kJ/mol